**Isomers of C8H12O5, calculated (isolated molecules, 298.15 K, ±0.6 kcal/mol)**

isomer,ΔH relative to the lowest isomer listed (kcal/mol)
COC(=O)/C=C/C(=O)OCCCO,32.0
COC(=O)/C(O)=C/C(=O)CCCO,33.1
CC(=O)OCOC(=O)/C=C\CCO,29.8
CC(=O)OC[C@H](OC(C)=O)[C@H]1CO1,39.9
CC(C)CC(=O)OC(=O)CC(=O)O,0.0
COC(=O)[C@H]1CO[C@@H](C(=O)OC)C1,28.3